Calculated deprotonation enthalpies (gas phase, 298.15 K, from a machine-learned potential, ±2 kJ/mol)

COC(=O)c1cc(Cl)cc(N)n1:

ion formed: atom; deprotonation enthalpy (kJ/mol)
COC(=O)c1cc(Cl)cc([NH-])n1: N; 1466

Sc1cccc(Br)n1:

[S-]c1cccc(Br)n1: S; 1390

CC(=O)CN1CCN=N1:

CC(=O)[CH-]N1CCN=N1: C; 1479
[CH2-]C(=O)CN1CCN=N1: C; 1496

O=CC1COC(C2CC2)C1:

O=C[C-]1COC(C2CC2)C1: C; 1503

CC(=O)Cc1cncs1:

CC(=O)[CH-]c1cncs1: C; 1430
[CH2-]C(=O)Cc1cncs1: C; 1487

O=[N+]([O-])c1ccc(COCCO)cc1:

O=[N+]([O-])c1ccc(COCC[O-])cc1: O; 1508

COC(CBr)=NCC(=O)O:

COC(CBr)=NCC(=O)[O-]: O; 1400

CC1(F)C(S(N)(=O)=O)C1(NC(=O)c1cnns1)C(F)(F)F:

CC1(F)C(S(N)(=O)=O)C1([N-]C(=O)c1cnns1)C(F)(F)F: N; 1318
CC1(F)C(S([NH-])(=O)=O)C1(NC(=O)c1cnns1)C(F)(F)F: N; 1359
CC1(F)[C-](S(N)(=O)=O)C1(NC(=O)c1cnns1)C(F)(F)F: C; 1409

N#CCC1NC1c1cccs1:

N#C[CH-]C1NC1c1cccs1: C; 1506
N#CCC1[N-]C1c1cccs1: N; 1524